Reaction thermochemistry (calculated, isolated molecules, 298.15 K, machine-learned potential, ±0.03 eV):

reaction: heat of reaction (eV) | Gibbs energy of reaction (eV)
COc1nc([N+](=O)[O-])nnc1B(O)O + 3 hydrogen ([H][H]) ⇌ COc1nc(N)nnc1B(O)O + 2 water (O): -5.615 | -5.464